Reaction enthalpies from bond strengths, computed (gas phase, 298.15 K, bond dissociation enthalpies in kcal/mol, ±0.5 kcal/mol)

COc1[nH]nnc1O + O -> OO + COc1cnn[nH]1
Broken: O-C in COc1[nH]nnc1O 115.4, O-H in O 118.6
Formed: O-O in OO 50.1, C-H in COc1cnn[nH]1 120.0
ΔH = 234.0 - 170.1 = 63.9 kcal/mol

C#CCC(Br)CCS(C)(=O)=O + OO -> C#CO + CS(=O)(=O)CCC(Br)CO
Broken: C-C in C#CCC(Br)CCS(C)(=O)=O 122.4, O-O in OO 50.1
Formed: C-O in C#CO 122.4, C-O in CS(=O)(=O)CCC(Br)CO 93.9
ΔH = 172.5 - 216.3 = -43.8 kcal/mol